Reaction enthalpies from bond strengths (calculated, isolated molecules, 298.15 K, bond dissociation enthalpies in kcal/mol, ±0.5 kcal/mol):

COCOCS(C)(=O)=O + ammonia (N) -> COCN + CS(=O)(=O)CO; broken C-O in COCOCS(C)(=O)=O 91.5, N-H in ammonia (N) 107.2; formed C-N in COCN 87.9, O-H in CS(=O)(=O)CO 109.6; ΔH 198.7 - 197.5 = 1.2 kcal/mol

COCOCc1ccc(F)cc1 + methane (C) -> CCOC + OCc1ccc(F)cc1; broken C-O in COCOCc1ccc(F)cc1 89.2, C-H in methane (C) 104.7; formed C-C in CCOC 87.2, O-H in OCc1ccc(F)cc1 104.5; ΔH 193.9 - 191.7 = 2.2 kcal/mol